Geometry and vibrations (calculated, gas phase, Å, at the energy minimum)

**C=CCOC(=O)COC(C)=O, C7H10O4**

Harmonic vibrations (cm^-1): 27, 56, 66, 74, 89, 111, 120, 239, 301, 307, 338, 357, 443, 505, 577, 600, 652, 692, 731, 860, 894, 947, 954, 990, 1005, 1022, 1031, 1060, 1073, 1131, 1195, 1229, 1280, 1305, 1311, 1320, 1389, 1409, 1427, 1465, 1470, 1482, 1488, 1495, 1697, 1808, 1820, 3068, 3079, 3093, 3144, 3145, 3146, 3152, 3183, 3184, 3241
Zero-point energy: 4.543 eV
Entropy at 298.15 K (vibrations below 60 cm^-1 counted as 60): 463.0 J/(mol K)
Rotational constants (GHz): 2.484, 0.539, 0.496

21
C=CCOC(=O)COC(C)=O
H 1.3653 -1.4329 1.4652
C 2.1096 -0.7994 3.3282
H -1.6392 -1.2694 -3.4813
H -1.5885 1.4143 0.1448
H 2.4916 1.3937 1.9807
H 2.7298 0.4849 0.4661
C -0.9059 1.4214 -0.7018
C -2.5095 -1.0241 -2.8755
O 0.8400 1.2305 0.8316
H -3.1236 -0.3260 -3.4389
C -2.0425 -0.3920 -1.6034
H 2.5477 0.0013 3.9098
O -2.1275 -0.8645 -0.5016
C 2.0701 0.6445 1.3170
C 0.3727 0.7120 -0.3096
H -3.0663 -1.9252 -2.6464
C 1.8070 -0.6313 2.0431
O -1.4864 0.8201 -1.8422
H 1.9337 -1.7393 3.8302
O 0.8967 -0.1655 -0.9392
H -0.6748 2.4470 -0.9768

**C=C(CO/C=C\C(F)(F)F)[C@H]1CO1, C8H9F3O2**

Harmonic vibrations (cm^-1): 26, 34, 44, 64, 94, 110, 187, 242, 275, 302, 318, 374, 395, 478, 518, 535, 588, 624, 667, 722, 744, 770, 785, 853, 884, 919, 950, 953, 975, 986, 1044, 1054, 1099, 1120, 1160, 1171, 1176, 1194, 1256, 1278, 1282, 1295, 1318, 1388, 1436, 1455, 1464, 1505, 1526, 1705, 1722, 3046, 3116, 3119, 3125, 3151, 3160, 3222, 3249, 3249
Zero-point energy: 4.432 eV
Entropy at 298.15 K (vibrations below 60 cm^-1 counted as 60): 476.2 J/(mol K)
Rotational constants (GHz): 1.414, 0.472, 0.406

22
C=C(CO/C=C\C(F)(F)F)[C@H]1CO1
H 1.0389 1.7353 1.6704
O 0.7895 -2.7923 0.8337
H 1.0352 1.7905 -0.6305
C -0.6579 1.4213 -1.8324
C 0.1528 -1.5647 1.1627
F -2.9287 1.7241 -1.2600
H -0.6664 -1.6581 1.8692
C -2.0690 0.9580 -1.9416
C 0.3233 0.9164 1.5713
F -2.4643 0.9651 -3.2219
H 2.9800 0.4070 1.4318
C 2.3617 -0.4722 1.3126
H 0.5113 -1.7442 -0.9960
F -2.2346 -0.2966 -1.4902
H -0.3029 0.8854 2.4608
C -0.0301 -2.1675 -0.1598
H -0.9531 -2.6826 -0.3880
H 2.8439 -1.4280 1.1698
C 1.0324 -0.3842 1.3526
H -0.1667 1.7140 -2.7446
C -0.0036 1.4816 -0.6719
O -0.5915 1.1915 0.5019

**CN(C)C(=S)CBr, C4H8BrNS**

Harmonic vibrations (cm^-1): 44, 61, 96, 149, 174, 263, 295, 372, 435, 491, 541, 685, 710, 858, 966, 1085, 1113, 1119, 1167, 1177, 1225, 1247, 1333, 1443, 1455, 1476, 1480, 1496, 1502, 1522, 1568, 3038, 3046, 3102, 3105, 3117, 3149, 3197, 3208
Zero-point energy: 3.255 eV
Entropy at 298.15 K (vibrations below 60 cm^-1 counted as 60): 403.9 J/(mol K)
Rotational constants (GHz): 2.138, 0.886, 0.683

15
CN(C)C(=S)CBr
H -0.4636 -0.7378 -2.1148
C 0.2286 0.0875 -1.9738
Br -0.7854 1.7223 -2.3128
C -1.3604 -0.2916 0.4122
N 0.0741 -0.0600 0.4581
H -1.8651 0.4426 1.0391
H 1.4251 -0.8293 1.8657
C 0.6691 -0.0499 1.7843
H -0.1199 -0.2157 2.5127
H -1.7459 -0.1900 -0.5935
H 1.1568 0.9058 1.9707
H 1.0072 0.0672 -2.7226
H -1.5871 -1.2900 0.7887
S 2.5030 0.3270 -0.5045
C 0.8635 0.1119 -0.6094